Distorted molecules, calculated positions (Å) and forces (eV/Å, ±0.009). Atoms in the order of the SMILES, hydrogens last

NC(=O)c1ccnc(S)n1

Energy above the relaxed shape: 0.511 eV

15
positions, forces
N -0.674 1.529 -2.143 0.165 -0.210 0.129
C -1.143 1.412 -0.887 -0.975 0.867 0.014
O -2.069 2.049 -0.423 -0.565 0.597 -0.205
C -0.512 0.460 0.007 5.309 -3.221 -3.622
C -0.800 0.179 1.264 -1.712 0.677 2.011
C -0.077 -0.773 1.966 0.881 -0.722 -0.183
N 0.937 -1.455 1.427 -0.564 0.114 0.929
C 1.219 -1.163 0.156 -0.595 0.924 -0.918
S 2.537 -2.014 -0.627 0.057 -0.051 -0.002
N 0.597 -0.271 -0.616 -1.850 1.084 1.358
H -1.111 2.181 -2.765 -0.023 -0.007 0.071
H 0.095 0.953 -2.438 -0.007 -0.004 0.033
H -1.620 0.733 1.689 -0.100 -0.081 0.407
H -0.310 -1.007 2.996 -0.021 0.029 -0.021
H 2.832 -2.747 0.452 -0.001 0.001 0.001

Bond to hydrogen, length, relaxed length, force on H away from its neighbour:
N1–H11 1.001 1.001 -0.039
N1–H12 1.005 1.005 -0.013
C5–H13 1.077 1.077 0.195
C6–H14 1.082 1.082 -0.022
S9–H15 1.337 1.337 0.000

CN(C)C(=C=O)CS

Energy above the relaxed shape: 1.127 eV

17
positions, forces
C -1.681 0.740 -0.120 -0.558 -2.004 0.744
N -0.481 -0.048 0.300 -0.209 1.510 0.450
C -0.748 -1.428 0.650 -7.188 3.517 -2.018
C 0.619 0.136 -0.546 -0.075 -0.110 -1.861
C 0.450 0.147 -1.888 1.315 -0.598 8.060
O 0.188 0.186 -2.960 -1.501 0.441 -7.055
C 1.959 0.217 0.023 0.395 -2.586 1.984
S 2.224 1.666 1.013 0.426 0.848 0.328
H -2.470 0.693 0.718 1.175 0.072 -1.350
H -2.099 0.235 -1.049 0.035 0.794 0.829
H -1.401 1.770 -0.319 0.056 -0.133 0.006
H -1.264 -1.872 -0.276 0.621 -0.222 1.447
H -1.488 -1.312 1.510 0.568 -0.729 -1.147
H -0.005 -1.942 0.995 4.718 -2.751 1.512
H 2.685 0.137 -0.736 1.024 0.358 -0.925
H 2.200 -0.727 0.689 -0.653 1.625 -1.095
H 1.116 1.499 1.732 -0.151 -0.033 0.092

Bond to hydrogen, length, relaxed length, force on H away from its neighbour:
C1–H9 1.152 1.089 -1.790
C1–H10 1.137 1.101 -1.043
C1–H11 1.086 1.088 -0.113
C3–H12 1.149 1.098 -1.359
C3–H13 1.140 1.089 -1.308
C3–H14 0.967 1.087 5.626
C7–H15 1.053 1.088 1.345
C7–H16 1.180 1.088 -2.051
S8–H17 1.331 1.340 0.179

O=C(O)[C@H](Br)CCc1ccncc1

Energy above the relaxed shape: 1.027 eV

23
positions, forces
O -2.816 -0.723 0.828 0.023 0.110 -0.010
C -2.605 0.277 0.193 0.032 -0.108 -0.264
O -3.365 0.668 -0.843 0.016 0.004 0.052
C -1.435 1.199 0.433 0.307 -0.619 1.888
Br -2.126 2.900 1.087 0.164 -0.115 -0.201
C -0.466 1.328 -0.655 -4.808 3.009 -5.780
C 0.015 0.106 -1.324 1.161 -1.381 0.583
C 0.988 -0.499 -0.349 0.354 -0.761 -0.211
C 2.286 -0.007 -0.238 0.061 -0.009 0.023
C 3.147 -0.563 0.698 -0.036 0.009 0.018
N 2.806 -1.558 1.523 -0.022 -0.011 -0.013
C 1.559 -2.021 1.416 0.006 0.016 0.054
C 0.625 -1.532 0.508 0.031 0.000 0.048
H -4.085 0.028 -0.914 0.007 0.002 0.006
H -0.860 0.786 1.253 -0.476 -0.114 0.638
H -1.206 1.874 -1.583 1.863 -1.211 2.242
H 0.208 2.120 -0.561 1.477 0.774 0.780
H 0.524 0.312 -2.266 -0.092 0.244 0.106
H -0.781 -0.610 -1.543 -0.079 0.167 0.084
H 2.632 0.795 -0.877 0.000 -0.003 -0.014
H 4.161 -0.197 0.792 0.005 0.002 -0.006
H 1.290 -2.824 2.091 0.010 0.011 -0.017
H -0.373 -1.950 0.483 -0.005 -0.016 -0.010

Bond to hydrogen, length, relaxed length, force on H away from its neighbour:
O3–H14 0.966 0.966 -0.007
C4–H15 1.083 1.083 0.274
C6–H16 1.306 1.089 -3.154
C6–H17 1.044 1.090 1.611
C7–H18 1.090 1.090 -0.088
C7–H19 1.093 1.093 -0.069
C9–H20 1.082 1.082 0.006
C10–H21 1.082 1.082 0.005
C12–H22 1.083 1.083 -0.021
C13–H23 1.082 1.082 0.011

COC(=O)C[C@H](N=O)c1ccc([N+](=O)[O-])cc1

Energy above the relaxed shape: 6.020 eV

27
positions, forces
C -4.480 -0.252 -2.366 -4.878 -0.728 6.569
O -3.179 -0.426 -2.152 3.230 -1.106 -3.999
C -2.722 -0.459 -0.972 0.350 5.325 3.395
O -3.374 -0.071 -0.036 -2.358 -1.167 1.472
C -1.278 -0.307 -0.662 1.173 -1.241 -8.631
C -0.864 0.507 0.391 3.502 -1.890 8.476
N -0.873 1.945 0.415 -3.083 -0.493 -4.148
O -1.516 2.195 -0.648 1.137 1.938 1.771
C 0.659 0.206 0.776 0.890 -1.139 1.682
C 1.196 -0.475 2.039 -0.362 3.572 -7.942
C 2.501 -0.708 2.050 2.535 -0.439 4.879
C 3.384 -0.178 1.162 0.973 0.716 -4.461
N 4.834 -0.334 1.262 -3.577 -1.810 7.278
O 4.920 -0.854 2.481 3.373 0.797 -3.125
O 5.641 0.151 0.564 1.591 0.194 -1.204
C 2.995 0.429 -0.011 0.511 0.380 0.966
C 1.633 0.632 -0.103 -1.858 2.206 -4.555
H -4.964 0.702 -1.979 1.175 -0.930 -0.592
H -5.018 -1.101 -1.699 0.676 1.914 -1.058
H -4.833 -0.522 -3.249 -0.456 -0.599 -4.439
H -0.644 0.024 -1.685 -1.856 -0.684 2.325
H -1.089 -1.338 -0.715 1.908 -1.590 1.358
H -1.396 0.133 1.371 0.606 1.094 -1.521
H 0.525 -0.836 2.629 -3.643 -2.047 4.093
H 3.011 -0.986 3.041 -1.293 -0.338 -1.793
H 3.782 0.834 -0.672 -0.924 -0.336 0.172
H 1.292 1.219 -1.158 0.654 -1.597 3.033

Bond to hydrogen, length, relaxed length, force on H away from its neighbour:
C1–H18 1.138 1.086 -1.481
C1–H19 1.206 1.087 -2.234
C1–H20 0.989 1.083 4.292
C5–H21 1.248 1.088 -3.030
C5–H22 1.050 1.092 1.837
C6–H23 1.176 1.091 -1.889
C10–H24 0.964 1.081 5.809
C11–H25 1.149 1.078 -2.039
C16–H26 1.105 1.079 -0.884
C17–H27 1.255 1.083 -3.476

C=CCCO/C=C/P(C)C

Energy above the relaxed shape: 6.200 eV

25
positions, forces
C 2.160 4.087 -0.500 21.146 8.762 1.950
C 1.144 3.589 -0.461 -20.317 -8.326 -3.560
C 0.262 2.907 0.663 0.115 0.918 -6.538
C -0.033 1.488 0.306 9.964 1.774 -0.399
O -0.652 0.983 1.265 -4.840 -5.139 5.440
C -0.964 -0.387 1.222 -2.770 3.618 5.182
C -0.659 -1.244 0.323 1.254 -1.067 -3.114
P -1.141 -2.902 0.492 -2.270 -2.068 0.698
C -1.946 -3.191 -1.201 -0.759 -3.659 2.718
C 0.468 -3.750 0.306 -5.069 -3.569 2.850
H 2.798 4.080 0.545 -1.210 0.160 -2.313
H 2.846 4.532 -1.344 -2.001 -0.873 1.539
H 0.541 3.696 -1.644 1.189 -0.765 3.365
H 0.756 3.117 1.495 1.548 0.356 4.085
H -0.682 3.362 0.511 -0.934 1.056 0.825
H 1.034 0.926 0.089 -1.520 0.911 0.881
H -0.334 1.406 -0.607 -3.245 -0.301 -5.578
H -1.675 -0.591 2.196 2.153 0.175 -2.682
H -0.144 -1.029 -0.614 0.179 0.573 0.312
H -1.226 -2.921 -1.851 2.031 1.075 -2.761
H -2.855 -2.665 -1.286 -0.840 0.787 -0.129
H -2.188 -4.330 -1.389 0.556 2.154 0.617
H 0.841 -3.376 -0.488 3.459 2.277 -5.324
H 0.196 -4.832 0.174 0.601 0.936 0.178
H 0.937 -3.579 1.203 1.579 0.236 1.759

Bond to hydrogen, length, relaxed length, force on H away from its neighbour:
C1–H11 1.224 1.082 -2.606
C1–H12 1.175 1.080 -2.604
C2–H13 1.332 1.084 -3.588
C3–H14 0.990 1.090 4.280
C3–H15 1.059 1.091 1.168
C4–H16 1.225 1.093 -1.897
C4–H17 0.965 1.095 6.316
C6–H18 1.223 1.083 -3.417
C7–H19 1.091 1.085 -0.071
C9–H20 1.007 1.091 3.523
C9–H21 1.054 1.089 1.128
C9–H22 1.180 1.091 -2.292
C10–H23 0.954 1.091 6.679
C10–H24 1.123 1.091 -1.068
C10–H25 1.027 1.089 2.298

OC[C@H]1O[C@@H]1F

Energy above the relaxed shape: 4.660 eV

11
positions, forces
O -0.216 -1.023 1.415 8.724 -2.831 3.815
C -0.878 -0.160 0.793 -4.785 6.919 -2.249
C -0.059 0.673 -0.384 -19.498 4.873 8.427
O 1.182 0.838 -0.103 7.108 5.708 5.186
C 0.759 0.005 -0.931 13.956 -16.259 -13.768
F 1.156 0.261 -2.285 -0.652 0.489 0.566
H 0.779 -0.557 1.603 -3.763 -2.110 -0.483
H -1.817 -0.636 0.481 0.264 0.287 -0.916
H -1.271 0.665 1.507 0.505 -0.550 -0.917
H -0.764 1.305 -0.879 0.337 1.191 -0.214
H 1.250 -1.102 -0.877 -2.197 2.281 0.549

Bond to hydrogen, length, relaxed length, force on H away from its neighbour:
O1–H7 1.115 0.962 -4.323
C2–H8 1.098 1.089 -0.090
C2–H9 1.160 1.094 -1.127
C3–H10 1.068 1.084 0.581
C5–H11 1.212 1.080 -2.948